# Conformers, computed (gas phase, atoms numbered as in the SMILES, hydrogens last, machine-learned potential, ±0.004 eV)

## CSc1cccc2ccc(C=O)cc12

conformer: shape | relative energy (eV)
- 1: C1-S2-C3-C4 -105°; C9-C10-C11-O12 1° | 0.000
- 2: C1-S2-C3-C4 108°; C9-C10-C11-O12 -179° | 0.049

## CSc1cccc2ccc(O)cc12

- 1: C1-S2-C3-C4 104°; C9-C10-O11-H22 178° | 0.000
- 2: C1-S2-C3-C4 -106°; C9-C10-O11-H22 0° | 0.039

## Cc1ccc2cccc(C(C)C)c2c1

- 1: C8-C9-C10-C11 101° | 0.000
- 2: C8-C9-C10-C11 -116° | 0.085

## Cc1ccc2cccc(CO)c2c1

- 1: C8-C9-C10-O11 114°; C9-C10-O11-H24 -48° | 0.000
- 2: C8-C9-C10-O11 0°; C9-C10-O11-H24 179° | 0.056
- 3: C8-C9-C10-O11 113°; C9-C10-O11-H24 -178° | 0.071